# Calculated geometry (gas phase, Å, at the energy minimum)

## N#Cc1ccc(CCc2ccc(C#N)cc2)cc1, C16H12N2

Rotational constants (GHz): 0.639, 0.254, 0.197

30
N#Cc1ccc(CCc2ccc(C#N)cc2)cc1
C 0.296 -1.873 1.816
C -1.021 1.314 -0.353
H -3.035 1.206 0.390
C -2.044 0.267 -2.718
C -2.376 1.028 -0.446
H 2.314 0.079 3.725
C 2.261 0.078 1.576
C -2.890 0.500 -1.631
C -0.694 0.559 -2.609
C 0.875 -1.319 2.958
N -5.415 -0.053 -1.821
C 2.084 0.051 -0.930
C 0.457 -1.755 4.259
C 1.864 -0.341 2.837
H 3.153 0.271 -0.941
H -0.624 1.716 0.570
C 1.314 1.331 -1.309
C 1.688 -0.464 0.424
H 1.899 -0.714 -1.685
H 0.248 -1.869 -0.322
H -0.468 -2.630 1.918
C -4.288 0.196 -1.735
N 0.119 -2.100 5.312
H -2.450 -0.135 -3.635
C 0.705 -1.444 0.562
C -0.164 1.084 -1.429
H 1.501 2.096 -0.555
H 3.030 0.834 1.484
H -0.041 0.381 -3.454
H 1.701 1.704 -2.258

## O=C(O)Cc1cccc(CC2CCC2)c1, C13H16O2

Rotational constants (GHz): 0.901, 0.355, 0.280

31
O=C(O)Cc1cccc(CC2CCC2)c1
C -1.375 1.534 -0.947
H -0.837 -1.052 -2.022
C -1.952 2.456 -2.044
C 0.863 -1.484 1.606
C -1.298 1.533 -3.094
C 0.128 -1.969 2.834
H -1.982 0.739 -3.398
H -2.080 0.742 -0.692
C 0.175 -1.245 0.419
H -0.760 -2.527 2.544
H -1.572 0.552 3.785
H 0.771 -2.600 3.441
H -0.891 -1.435 0.377
C 2.900 -0.763 0.540
C 2.203 -0.528 -0.639
H 3.964 -0.580 0.583
H -3.030 2.590 -2.082
H -1.001 1.984 -0.030
H -1.473 3.434 -2.028
H 0.668 -0.656 -2.844
C 2.232 -1.236 1.664
H 0.544 1.662 -1.948
H -0.859 1.985 -3.981
C -0.347 1.030 -1.985
H 2.771 -1.413 2.585
C -0.284 -0.795 3.683
C 0.062 -0.433 -1.963
O 0.311 -0.384 4.644
O -1.410 -0.213 3.219
C 0.830 -0.765 -0.714
H 2.728 -0.161 -1.512

## Cc1ccc(C[C@H](O)[C@@H](O)P(C)C)cc1, C12H19O2P

Rotational constants (GHz): 1.389, 0.218, 0.206

34
Cc1ccc(C[C@H](O)[C@@H](O)P(C)C)cc1
H 3.093 1.740 4.630
C 2.688 1.721 2.518
C 3.512 2.135 3.705
C 3.279 1.187 1.378
H -0.492 -1.295 -2.725
C 1.300 1.881 2.525
O -1.405 -2.767 -1.592
O 0.817 -1.809 -0.523
H 0.817 2.297 3.401
H -3.429 -2.515 -3.057
C 0.533 1.519 1.427
C 0.281 0.537 -0.879
H -0.541 1.657 1.455
H 1.362 -1.537 0.221
C -0.255 -0.874 -0.652
P -2.637 -0.408 -2.084
C -3.401 -1.472 -3.368
C -3.616 -0.945 -0.627
H -4.657 -0.667 -0.792
H -0.560 1.217 -1.020
C -1.091 -1.400 -1.809
H -4.413 -1.117 -3.558
H -0.858 -0.895 0.263
H -3.547 -2.021 -0.476
H 2.993 0.418 -0.607
C 1.126 0.986 0.280
H -0.602 -3.168 -1.242
H -3.275 -0.429 0.270
H 4.353 1.055 1.347
H -2.835 -1.388 -4.294
H 3.545 3.221 3.797
C 2.510 0.825 0.273
H 0.868 0.537 -1.799
H 4.535 1.776 3.615

## CSN1CCO[C@H](C)C1, C6H13NOS

Rotational constants (GHz): 2.521, 0.883, 0.749

22
CSN1CCO[C@H](C)C1
H -1.917 0.704 1.043
H 0.816 -0.726 2.794
H -0.117 0.770 2.549
S 1.421 1.860 -1.207
H 1.533 -0.087 -2.660
H 2.843 1.077 -2.896
C -2.612 -1.102 0.096
N 0.496 1.052 -0.050
C 2.246 0.556 -2.149
O -0.751 -0.912 1.538
C 0.298 -0.116 2.057
H 1.725 -0.579 0.531
H 2.024 0.967 1.359
H -3.240 -1.396 0.934
C 1.250 0.315 0.959
H 2.911 -0.036 -1.524
H -2.195 -2.001 -0.355
C -1.503 -0.195 0.569
H -0.232 -0.654 -1.087
H -1.163 0.850 -1.285
H -3.231 -0.593 -0.642
C -0.601 0.246 -0.573

## C[Si](C)(CN)c1nncc2ccc(Br)c(CO)c12, C12H16BrN3OSi

Rotational constants (GHz): 0.473, 0.215, 0.167

34
C[Si](C)(CN)c1nncc2ccc(Br)c(CO)c12
H 3.432 -1.249 1.230
O -1.048 0.604 2.611
H 2.641 2.023 1.398
H -0.707 1.338 2.064
H -4.816 -1.530 -0.116
H 1.841 -2.007 1.211
N 0.538 2.378 1.134
C 2.547 -1.430 0.617
H 4.084 1.059 -0.651
C -3.330 -0.965 -1.548
C -1.506 -0.293 -3.029
H 3.334 0.241 -2.037
Si 1.885 0.196 -0.027
C 1.690 1.480 1.356
H -2.176 -0.381 -3.877
C 0.250 -0.053 -1.000
C -1.586 -0.737 0.674
H -3.979 -1.046 -2.409
H 2.821 1.860 -1.600
Br -3.662 -1.479 2.495
C -1.097 -0.462 -0.640
H 0.645 3.234 1.662
H 2.854 -2.045 -0.230
N -0.290 0.083 -3.300
C 3.148 0.903 -1.194
C -1.988 -0.580 -1.729
H 0.304 -0.655 1.676
C -2.914 -1.109 0.800
N 0.585 0.199 -2.259
H -0.974 -1.410 2.596
H 1.561 1.005 2.330
C -3.793 -1.232 -0.289
C -0.753 -0.587 1.919
H 0.460 2.646 0.161